## Reaction enthalpies from bond strengths (calculated, isolated molecules, 298.15 K, bond dissociation enthalpies in kJ/mol, from a machine-learned potential, ±2 kJ/mol)

NC(Br)C(=O)OCS + F (hydrogen fluoride) → NC(F)Br + O=COCS: ΔH 58.7 kJ/mol
  broken: C-C in NC(Br)C(=O)OCS 372.9, F-H in F (hydrogen fluoride) 570.3
  formed: C-F in NC(F)Br 467.8, C-H in O=COCS 416.7

NC(CO)C(=O)OCO + [H][H] (hydrogen) → COC(=O)C(N)CO + O (water): ΔH -57.0 kJ/mol
  broken: C-O in NC(CO)C(=O)OCO 421.2, H-H in [H][H] (hydrogen) 435.4
  formed: C-H in COC(=O)C(N)CO 417.2, O-H in O (water) 496.4

NC(Cl)C(=O)OCF + O (water) → NC(O)C(=O)OCF + Cl (hydrogen chloride): ΔH 9.6 kJ/mol
  broken: C-Cl in NC(Cl)C(=O)OCF 271.8, O-H in O (water) 496.4
  formed: C-O in NC(O)C(=O)OCF 327.5, Cl-H in Cl (hydrogen chloride) 431.1